## Geometry (calculated, gas phase, Å, at the energy minimum)

### O=[N+]([O-])C[P@H]c1ccncc1, C6H7N2O2P

18
O=[N+]([O-])C[P@H]c1ccncc1 C6H7N2O2P
H 1.216 -2.889 1.091
C 2.136 0.186 1.553
O 0.283 -0.109 -2.465
C 1.133 -1.810 1.117
C -0.134 0.197 0.781
H 3.025 0.709 1.880
H -0.893 -1.792 0.406
O -1.715 -0.922 -2.222
H -2.275 1.526 -2.005
N -0.888 -0.025 -2.134
N 2.219 -1.146 1.517
C 0.994 0.897 1.207
C -1.337 1.257 -1.526
H 0.987 1.976 1.277
C -0.055 -1.194 0.738
P -1.627 1.125 0.303
H -2.502 0.025 0.215
H -0.565 1.990 -1.735

Rotational constants (GHz): 1.615, 0.735, 0.628

### O=[N+]([O-])[P@H]CCCl, C2H5ClNO2P

12
O=[N+]([O-])[P@H]CCCl C2H5ClNO2P
O -0.818 -1.450 -1.480
P 1.015 -1.151 0.400
H 1.930 -0.166 -0.011
O 1.240 -1.579 -2.166
Cl 0.752 2.349 0.291
H -0.840 1.006 -0.797
H -1.465 1.732 0.690
C -0.623 1.210 0.247
H -0.045 0.181 2.048
N 0.394 -1.399 -1.304
C -0.320 -0.060 1.019
H -1.220 -0.675 1.063

Rotational constants (GHz): 2.928, 1.018, 0.992

### O=[N+]([O-])[P@H]CCc1ccccc1, C8H10NO2P

22
O=[N+]([O-])[P@H]CCc1ccccc1 C8H10NO2P
O 3.230 1.293 -1.386
H -0.861 -3.111 -0.974
H 1.115 0.958 1.979
P 0.703 1.937 -1.674
H -3.044 -2.720 0.127
N 2.218 0.963 -1.993
C 0.059 -1.376 -0.113
H -1.460 0.794 1.990
C -1.329 -0.058 1.334
H -0.107 2.507 0.457
H -3.335 -0.760 1.612
C -0.094 -0.267 0.717
H -0.126 0.804 -1.781
O 2.163 0.083 -2.841
C -2.387 -0.934 1.123
C 1.029 0.712 0.919
C 0.827 2.025 0.150
H 1.976 0.264 0.621
H 1.632 2.728 0.370
C -0.998 -2.256 -0.327
H 1.011 -1.552 -0.599
C -2.223 -2.036 0.290

Rotational constants (GHz): 1.554, 0.510, 0.452

### O=[N+]([O-])[P@H]Cc1ccc(Cl)cc1, C7H7ClNO2P

19
O=[N+]([O-])[P@H]Cc1ccc(Cl)cc1 C7H7ClNO2P
H 0.581 -0.674 -2.505
C -0.227 -0.465 -1.800
Cl 1.834 -0.372 3.848
H -1.509 -1.272 0.465
C 0.283 -0.456 -0.390
N -2.296 1.267 -1.159
H -0.120 2.001 -1.708
H 3.043 0.413 1.406
C -0.041 -0.876 1.973
O -2.970 0.266 -0.945
C -0.512 -0.904 0.665
C 2.048 0.051 1.191
P -0.965 1.113 -2.400
O -2.500 2.371 -0.677
H -0.657 -1.223 2.789
C 1.237 -0.399 2.225
H 2.198 0.366 -0.916
H -0.990 -1.229 -1.952
C 1.564 0.020 -0.109

Rotational constants (GHz): 1.534, 0.349, 0.322

### O=[N+]([O-])[P@H]Cc1ccc([N+](=O)[O-])cc1, C7H7N2O4P

21
O=[N+]([O-])[P@H]Cc1ccc([N+](=O)[O-])cc1 C7H7N2O4P
H -2.228 0.740 1.843
C -0.290 1.097 -1.683
H 0.836 -2.105 -1.678
H 0.400 1.789 2.293
C -0.775 0.026 0.434
O 0.783 0.862 -4.154
H -1.293 2.054 -0.058
O 1.376 -1.194 -3.816
C -0.177 -1.147 -0.029
O 2.294 0.095 2.932
N 0.864 -0.143 -3.463
H -0.131 -2.014 0.614
C -0.825 1.142 -0.405
N 1.160 -0.357 2.924
C 0.301 -0.082 -2.109
O 0.871 -1.547 2.895
H -1.638 -0.877 2.192
H -0.327 1.947 -2.346
C 0.368 -1.208 -1.305
C -1.341 0.103 1.820
P -0.226 0.820 3.100

Rotational constants (GHz): 1.350, 0.304, 0.281

### O=[N+]([O-])c1ccc([P@H]CCc2ccccc2)cc1, C14H14NO2P

32
O=[N+]([O-])c1ccc([P@H]CCc2ccccc2)cc1 C14H14NO2P
H 1.298 2.720 -0.882
C 1.356 -0.114 1.012
O 0.144 4.566 0.099
C 0.700 0.387 2.142
H -1.345 -3.504 -0.198
H -0.248 2.104 3.050
H 0.553 -2.010 -2.713
H -2.116 -0.966 0.462
C 1.146 2.056 -0.046
H 0.523 -0.259 2.993
C 1.587 0.739 -0.068
H 0.478 -3.722 1.444
O -0.535 4.287 2.136
C -0.414 -0.101 -2.890
H 2.240 -2.019 2.238
C -0.140 -1.312 -2.260
C -0.424 -2.936 -0.350
C -0.743 -1.639 -1.048
H 0.220 -3.538 -0.993
H 2.098 0.363 -0.943
C 0.260 -2.745 1.008
C -1.635 -0.727 -0.479
H 0.062 0.135 -3.832
C 0.262 1.701 2.189
N -0.003 3.893 1.109
C -1.907 0.484 -1.099
H -1.504 1.747 -2.792
H -0.399 -2.219 1.701
C 0.487 2.509 1.083
P 1.890 -1.863 0.878
H -2.596 1.181 -0.642
C -1.294 0.803 -2.309

Rotational constants (GHz): 0.604, 0.304, 0.241